Computed bond strengths (isolated molecules, 298.15 K, ±0.6 kcal/mol)

CS(=O)(=O)c1cnc(Cc2ccccc2)nc1

bond,radicals formed,bond dissociation enthalpy (kcal/mol)
C-S,methyl radical ([CH3]) + O=[S](=O)c1cnc(Cc2ccccc2)nc1,72.6
C-H,CS(=O)(=O)c1cnc([CH]c2ccccc2)nc1 + hydrogen atom ([H]),82.1
C-S,C[S](=O)=O + [c]1cnc(Cc2ccccc2)nc1,82.4
C-C,CS(=O)(=O)c1cn[c]nc1 + benzyl radical ([CH2]c1ccccc1),91.4
C-C,[CH2]c1ncc(S(C)(=O)=O)cn1 + phenyl radical ([c]1ccccc1),93.4
C-H,[CH2]S(=O)(=O)c1cnc(Cc2ccccc2)nc1 + hydrogen atom ([H]),104.4
C-H,CS(=O)(=O)c1[c]nc(Cc2ccccc2)nc1 + hydrogen atom ([H]),107.5
C-H,CS(=O)(=O)c1cnc(Cc2c[c]ccc2)nc1 + hydrogen atom ([H]),112.6
C-H,CS(=O)(=O)c1cnc(Cc2cc[c]cc2)nc1 + hydrogen atom ([H]),112.9
C-H,CS(=O)(=O)c1cnc(Cc2[c]cccc2)nc1 + hydrogen atom ([H]),113.2

CS(=O)(=O)c1cnc(F)nc1

bond,radicals formed,bond dissociation enthalpy (kcal/mol)
C-S,methyl radical ([CH3]) + O=[S](=O)c1cnc(F)nc1,73.2
C-S,C[S](=O)=O + Fc1nc[c]cn1,82.6
C-H,[CH2]S(=O)(=O)c1cnc(F)nc1 + hydrogen atom ([H]),104.5
C-H,CS(=O)(=O)c1[c]nc(F)nc1 + hydrogen atom ([H]),109.4
C-F,CS(=O)(=O)c1cn[c]nc1 + fluorine atom ([F]),129.6